## Conformers, computed (gas phase, atoms numbered as in the SMILES, hydrogens last, ±0.004 eV)

### C=C[C@H](C)[C@H]1C[C@](C)(NC(C)=O)C[C@H]1NC(=O)Nc1ccccc1

conformer,shape,relative energy (eV)
1,C1-C2-C3-C4 -113°; C2-C3-C5-C6 -172°; C6-C7-N9-C10 -54°; C7-N9-C10-C11 -176°; C13-C14-N15-C16 -74°,0.000
2,C1-C2-C3-C4 -123°; C2-C3-C5-C6 -179°; C6-C7-N9-C10 -55°; C7-N9-C10-C11 -179°; C13-C14-N15-C16 -127°,0.038
3,C1-C2-C3-C4 -1°; C2-C3-C5-C6 -69°; C6-C7-N9-C10 -172°; C7-N9-C10-C11 179°; C13-C14-N15-C16 -152°,0.101
4,C1-C2-C3-C4 -124°; C2-C3-C5-C6 -177°; C6-C7-N9-C10 -172°; C7-N9-C10-C11 -177°; C13-C14-N15-C16 -106°,0.134

### C=C[C@H](C)[C@H]1C[C@@](C)(NC(C)=O)C[C@H]1NC(=O)Nc1ccccc1

conformer,shape,relative energy (eV)
1,C1-C2-C3-C4 -135°; C2-C3-C5-C6 -59°; C6-C7-N9-C10 62°; C7-N9-C10-C11 -179°; C13-C14-N15-C16 -136°; hydrogen bond N15-H···O12 1.95 Å,0.000
2,C1-C2-C3-C4 5°; C2-C3-C5-C6 -52°; C6-C7-N9-C10 -61°; C7-N9-C10-C11 -168°; C13-C14-N15-C16 -141°,0.105
3,C1-C2-C3-C4 2°; C2-C3-C5-C6 -50°; C6-C7-N9-C10 -56°; C7-N9-C10-C11 178°; C13-C14-N15-C16 -35°; hydrogen bond N9-H···O17 2.10 Å,0.145
4,C1-C2-C3-C4 -102°; C2-C3-C5-C6 -175°; C6-C7-N9-C10 58°; C7-N9-C10-C11 180°; C13-C14-N15-C16 -156°,0.170
5,C1-C2-C3-C4 8°; C2-C3-C5-C6 178°; C6-C7-N9-C10 -61°; C7-N9-C10-C11 -170°; C13-C14-N15-C16 -145°,0.175

### C=C[C@H](C)[C@H]1Cc2cnccc2CS1

conformer,shape,relative energy (eV)
1,C1-C2-C3-C4 -116°; C2-C3-C5-C6 -61°,0.000
2,C1-C2-C3-C4 -110°; C2-C3-C5-C6 -61°,0.045
3,C1-C2-C3-C4 -106°; C2-C3-C5-C6 -167°,0.045
4,C1-C2-C3-C4 -110°; C2-C3-C5-C6 -179°,0.045
5,C1-C2-C3-C4 -124°; C2-C3-C5-C6 66°,0.051